Tautomeric equilibria (computed, isolated molecules, 298.15 K, from a machine-learned potential, ±0.016 eV):

{"tautomer_a": "C=C(O)NC(C)=NC", "tautomer_b": "CN=C(C)NC(C)=O", "delta_h_a_to_b_ev": -0.758, "delta_g_a_to_b_ev": -0.786, "b_at_equilibrium": ">99"}
{"tautomer_a": "CN=C(C)N=C(C)O", "tautomer_b": "CN=C(C)NC(C)=O", "delta_h_a_to_b_ev": -0.161, "delta_g_a_to_b_ev": -0.189, "b_at_equilibrium": ">99"}
{"tautomer_a": "C=C(O)N=C(C)NC", "tautomer_b": "CN=C(C)NC(C)=O", "delta_h_a_to_b_ev": -0.786, "delta_g_a_to_b_ev": -0.815, "b_at_equilibrium": ">99"}
{"tautomer_a": "CNC(C)=NC(C)=O", "tautomer_b": "CN=C(C)NC(C)=O", "delta_h_a_to_b_ev": 0.111, "delta_g_a_to_b_ev": 0.096, "b_at_equilibrium": 2}